## Enthalpies of isomers of C5H12O3S2 (computed, gas phase, 298.15 K, ±1.9 kJ/mol)

isomer                          relative enthalpy (kJ/mol)
CO[C@@](O)(CSC)[S@](C)=O        102.9
CO[C@@](O)(C[S@@](C)=O)SC       98.2
CSC[C@@H](O)[C@@H](O)[S@](C)=O  81.3
C[C@@H](CCS)OS(C)(=O)=O         0.0